# Reaction enthalpies from bond strengths (calculated, isolated molecules, 298.15 K, bond dissociation enthalpies in kJ/mol, from a machine-learned potential, ±1.8 kJ/mol)

Brc1ccnnn1 + [H][H] → c1cnnnc1 + Br
Broken: C-Br in Brc1ccnnn1 317, H-H in [H][H] 435
Formed: C-H in c1cnnnc1 449, Br-H in Br 365
ΔH = 752 - 814 = -62 kJ/mol